# Electron affinities of radicals (computed, gas phase, 298.15 K, machine-learned potential, ±2 kJ/mol)

radical: anion | electron affinity (kJ/mol)
COc1ccc(C2CCC([CH]C(=O)O)CC2)cc1: COc1ccc(C2CCC([CH-]C(=O)O)CC2)cc1 | 174
CS(=O)(=O)[C]1CCC(C2CC2)CC1: CS(=O)(=O)[C-]1CCC(C2CC2)CC1 | 179
CS(=O)(=O)[C]1CCC(C2CO2)CC1: CS(=O)(=O)[C-]1CCC(C2CO2)CC1 | 190
[CH2]S(=O)(=O)C1CCC(C2CC2)CC1: [CH2-]S(=O)(=O)C1CCC(C2CC2)CC1 | 219
[CH2]S(=O)(=O)C1CCC(C2CO2)CC1: [CH2-]S(=O)(=O)C1CCC(C2CO2)CC1 | 227
COc1ccc(C2CCC(CC([O])=O)CC2)cc1: COc1ccc(C2CCC(CC(=O)[O-])CC2)cc1 | 333